Conformers, calculated (isolated molecules, atoms numbered as in the SMILES, hydrogens last, ±0.1 kcal/mol):

CN(/C=C\P(C)C)CC1CCC1

conformer: shape | energy above the lowest (kcal/mol)
1: C1-N2-C3-C4 3°; C3-C4-P5-C6 -129°; C1-N2-C8-C9 69°; N2-C8-C9-C10 174° | 0.00
2: C1-N2-C3-C4 -4°; C3-C4-P5-C6 138°; C1-N2-C8-C9 -72°; N2-C8-C9-C10 75° | 0.31
3: C1-N2-C3-C4 4°; C3-C4-P5-C6 -131°; C1-N2-C8-C9 -88°; N2-C8-C9-C10 52° | 0.88
4: C1-N2-C3-C4 172°; C3-C4-P5-C6 121°; C1-N2-C8-C9 79°; N2-C8-C9-C10 69° | 1.27

CN(/C=C/P(C)C)CCCl

1: C1-N2-C3-C4 -6°; C3-C4-P5-C6 128°; C1-N2-C8-C9 -72°; N2-C8-C9-Cl10 180° | 0.00
2: C1-N2-C3-C4 4°; C3-C4-P5-C6 132°; C1-N2-C8-C9 86°; N2-C8-C9-Cl10 -68° | 0.34
3: C1-N2-C3-C4 -7°; C3-C4-P5-C6 131°; C1-N2-C8-C9 -61°; N2-C8-C9-Cl10 -62° | 0.40
4: C1-N2-C3-C4 -163°; C3-C4-P5-C6 127°; C1-N2-C8-C9 80°; N2-C8-C9-Cl10 178° | 0.53
5: C1-N2-C3-C4 171°; C3-C4-P5-C6 132°; C1-N2-C8-C9 -94°; N2-C8-C9-Cl10 69° | 0.81